Heats of reaction, calculated (gas phase, 298.15 K, ±0.5 to 1.2 kcal/mol)

reaction	type	heat of reaction (kcal/mol)	Gibbs energy of reaction (kcal/mol)
C#CCNc1cccc(C(O)Cl)c1 + hydrogen chloride, Cl ⇌ C#CCNc1cccc(CO)c1 + chlorine, ClCl	reverse of the chlorination of a saturated carbon	33.0	32.0
C#CCNc1cccc(C=O)c1 + hydrogen, [H][H] ⇌ C#CCNc1cccc(CO)c1	reverse of the loss of hydrogen from the alcohol	-13.3	-5.0
CC(C)C(O)Cn1cc(OC(O)(CF)Cc2ncncn2)cn1 ⇌ CC(C)C=Cn1cc(OC(O)(CF)Cc2ncncn2)cn1 + water, O	reverse of the addition of water to the C=C bond	10.4	-1.3
CC(C)(Cl)C=Cn1cc(OC(O)(CF)Cc2ncncn2)cn1 + hydrogen chloride, Cl ⇌ CC(C)C=Cn1cc(OC(O)(CF)Cc2ncncn2)cn1 + chlorine, ClCl	reverse of the chlorination of a saturated carbon	30.6	29.8
C[Si](C)(C)CC(CN)OC(=O)CCl + hydrogen chloride, Cl ⇌ CC(=O)OC(CN)C[Si](C)(C)C + chlorine, ClCl	reverse of the chlorination of a saturated carbon	23.2	22.3
acetic acid, CC(=O)O + C[Si](C)(C)CC(O)CN ⇌ CC(=O)OC(CN)C[Si](C)(C)C + water, O	reverse of the hydrolysis of the C(=O)-O bond	-1.3	0.4
CC(=O)NC1CCC(Cl)C(C(C)(C)C)C1 + hydrogen chloride, Cl ⇌ CC(=O)NC1CCCC(C(C)(C)C)C1 + chlorine, ClCl	reverse of the chlorination of a saturated carbon	30.9	29.7
acetic acid, CC(=O)O + CC(C)(C)C1CCCC(N)C1 ⇌ CC(=O)NC1CCCC(C(C)(C)C)C1 + water, O	reverse of the hydrolysis of the C(=O)-N bond	-5.9	-4.7
C#Cc1c[nH]c2cc(Cl)c([N+](=O)[O-])cc12 + water, O ⇌ C#Cc1c[nH]c2cc(Cl)ccc12 + nitric acid, O[N+](=O)[O-]	reverse of the nitration of the aromatic ring with nitric acid	23.7	22.3
acetylene, C#C + Cc1c[nH]c2cc(Cl)ccc12 ⇌ C#Cc1c[nH]c2cc(Cl)ccc12 + methane, C	reverse of the exchange of groups with methane	-8.9	-8.6
CNC(=O)N1CC1Cl + water, O ⇌ O=C(O)N1CC1Cl + methylamine, CN	reverse of the condensation of the acid with methylamine	9.5	9.1
O=C(O)N1C=C1 + hydrogen chloride, Cl ⇌ O=C(O)N1CC1Cl	reverse of the loss of hydrogen chloride	-52.6	-41.3
NC(=O)C(Cl)c1cccc(S)c1 + hydrogen chloride, Cl ⇌ NC(=O)Cc1cccc(S)c1 + chlorine, ClCl	reverse of the chlorination of a saturated carbon	26.4	25.6
NC(=O)Cc1cccc(S)c1[N+](=O)[O-] + water, O ⇌ NC(=O)Cc1cccc(S)c1 + nitric acid, O[N+](=O)[O-]	reverse of the nitration of the aromatic ring with nitric acid	27.3	24.7